Heats of reaction (computed, gas phase, 298.15 K, machine-learned potential, ±3 kJ/mol)

| reaction | type | heat of reaction (kJ/mol) | Gibbs energy of reaction (kJ/mol) |
| --- | --- | --- | --- |
| N#Cc1ccc([N+](=O)[O-])nn1 + chlorine, ClCl -> N#Cc1nnc([N+](=O)[O-])cc1Cl + hydrogen chloride, Cl | chlorination of the aromatic ring | -107 | -104 |
| N#Cc1ccc([N+](=O)[O-])nn1 + methane, C -> hydrogen cyanide, C#N + Cc1ccc([N+](=O)[O-])nn1 | exchange of groups with methane | -4 | -8 |
| CC(C)CCCCCCO -> C=CCCCCC(C)C + water, O | loss of water | 31 | -16 |
| CC(C)CCCCCCO -> CC(C)CCCCCC=O + hydrogen, [H][H] | loss of hydrogen from the alcohol | 65 | 33 |
| C=CCC(=NO)C1CCC1 + bromine, BrBr -> ON=C(CC(Br)CBr)C1CCC1 | addition of bromine to the C=C bond | -118 | -67 |
| C=CCC(=NO)C1CCC1 + methane, C -> ethylene, C=C + CCC(=NO)C1CCC1 | exchange of groups with methane | 22 | 18 |